## Tautomers (computed, isolated molecules, 298.15 K, ±0.7 kcal/mol)

| tautomer A | tautomer B | ΔH (A to B) (kcal/mol) | ΔG (A to B) (kcal/mol) | B at equilibrium (%) |
| --- | --- | --- | --- | --- |
| C=CC(OC(O)=Cc1ccc(N)cc1)=C(N)O | C=CC(OC(=O)Cc1ccc(N)cc1)C(N)=O | -42.7 | -42.5 | >99 |
| C=CC(OC(O)=Cc1ccc(N)cc1)C(N)=O | C=CC(OC(=O)Cc1ccc(N)cc1)C(N)=O | -23.1 | -23.4 | >99 |
| C=CC(OC(=O)Cc1ccc(N)cc1)C(=N)O | C=CC(OC(=O)Cc1ccc(N)cc1)C(N)=O | -13.4 | -13.5 | >99 |
| C=CC(OC(O)=Cc1ccc(N)cc1)C(=N)O | C=CC(OC(=O)Cc1ccc(N)cc1)C(N)=O | -37.3 | -37.1 | >99 |